Bond lengths and angles (calculated, isolated molecules, atoms numbered as in the SMILES, hydrogens last):

COCNC(=O)[C@@H](CO)CSC

{"bond": "C1-O2", "length_angstrom": 1.416}
{"bond": "O2-C3", "length_angstrom": 1.402}
{"bond": "C3-N4", "length_angstrom": 1.441}
{"bond": "N4-C5", "length_angstrom": 1.356}
{"bond": "C5=O6", "length_angstrom": 1.221}
{"bond": "C5-C7", "length_angstrom": 1.528}
{"bond": "C7-C8", "length_angstrom": 1.528}
{"bond": "C8-O9", "length_angstrom": 1.420}
{"bond": "C7-C10", "length_angstrom": 1.531}
{"bond": "C10-S11", "length_angstrom": 1.813}
{"bond": "S11-C12", "length_angstrom": 1.804}
{"bond": "C1-H13", "length_angstrom": 1.092}
{"bond": "C1-H14", "length_angstrom": 1.092}
{"bond": "C1-H15", "length_angstrom": 1.085}
{"bond": "C3-H16", "length_angstrom": 1.087}
{"bond": "C3-H17", "length_angstrom": 1.091}
{"bond": "N4-H18", "length_angstrom": 1.010}
{"bond": "C7-H19", "length_angstrom": 1.095}
{"bond": "C8-H20", "length_angstrom": 1.089}
{"bond": "C8-H21", "length_angstrom": 1.094}
{"bond": "O9-H22", "length_angstrom": 0.968}
{"bond": "C10-H23", "length_angstrom": 1.090}
{"bond": "C10-H24", "length_angstrom": 1.089}
{"bond": "C12-H25", "length_angstrom": 1.087}
{"bond": "C12-H26", "length_angstrom": 1.086}
{"bond": "C12-H27", "length_angstrom": 1.087}

{"angle": "C1-O2-C3", "value_degrees": 112.5}
{"angle": "O2-C3-N4", "value_degrees": 113.2}
{"angle": "C3-N4-C5", "value_degrees": 122.4}
{"angle": "N4-C5-O6", "value_degrees": 123.4}
{"angle": "N4-C5-C7", "value_degrees": 117.0}
{"angle": "O6-C5-C7", "value_degrees": 119.6}
{"angle": "C5-C7-C8", "value_degrees": 116.9}
{"angle": "C5-C7-C10", "value_degrees": 110.3}
{"angle": "C8-C7-C10", "value_degrees": 113.8}
{"angle": "C7-C8-O9", "value_degrees": 115.0}
{"angle": "C7-C10-S11", "value_degrees": 117.1}
{"angle": "C10-S11-C12", "value_degrees": 101.3}

C#Cc1cocc1-c1ccccc1

{"bond": "C1#C2", "length_angstrom": 1.207}
{"bond": "C2-C3", "length_angstrom": 1.420}
{"bond": "C3:C4", "length_angstrom": 1.361}
{"bond": "C4:O5", "length_angstrom": 1.351}
{"bond": "O5:C6", "length_angstrom": 1.360}
{"bond": "C6:C7", "length_angstrom": 1.358}
{"bond": "C7-C8", "length_angstrom": 1.467}
{"bond": "C8:C9", "length_angstrom": 1.398}
{"bond": "C9:C10", "length_angstrom": 1.389}
{"bond": "C10:C11", "length_angstrom": 1.391}
{"bond": "C11:C12", "length_angstrom": 1.390}
{"bond": "C12:C13", "length_angstrom": 1.390}
{"bond": "C7:C3", "length_angstrom": 1.448}
{"bond": "C13:C8", "length_angstrom": 1.397}
{"bond": "C1-H14", "length_angstrom": 1.061}
{"bond": "C4-H15", "length_angstrom": 1.074}
{"bond": "C6-H16", "length_angstrom": 1.074}
{"bond": "C9-H17", "length_angstrom": 1.082}
{"bond": "C10-H18", "length_angstrom": 1.081}
{"bond": "C11-H19", "length_angstrom": 1.081}
{"bond": "C12-H20", "length_angstrom": 1.081}
{"bond": "C13-H21", "length_angstrom": 1.080}

{"angle": "C1-C2-C3", "value_degrees": 179.7}
{"angle": "C2-C3-C4", "value_degrees": 125.8}
{"angle": "C2-C3-C7", "value_degrees": 128.2}
{"angle": "C4-C3-C7", "value_degrees": 106.0}
{"angle": "C3-C4-O5", "value_degrees": 110.9}
{"angle": "C4-O5-C6", "value_degrees": 106.7}
{"angle": "O5-C6-C7", "value_degrees": 111.4}
{"angle": "C6-C7-C8", "value_degrees": 126.8}
{"angle": "C6-C7-C3", "value_degrees": 105.0}
{"angle": "C8-C7-C3", "value_degrees": 128.2}
{"angle": "C7-C8-C9", "value_degrees": 120.3}
{"angle": "C7-C8-C13", "value_degrees": 120.8}
{"angle": "C9-C8-C13", "value_degrees": 118.9}
{"angle": "C8-C9-C10", "value_degrees": 120.6}